# Conformers (calculated, gas phase, atoms numbered as in the SMILES, hydrogens last, ±0.004 eV)

## NC(=O)[C@H]1C=C[C@H](c2ccccc2)C=C1

conformer: shape, relative energy (eV)
- 1: H16-N1-C2-O3 7°; N1-C2-C4-C5 -27°; C6-C7-C8-C9 127°, 0.000
- 2: H16-N1-C2-O3 -174°; N1-C2-C4-C5 81°; C6-C7-C8-C9 118°, 0.104

## N[C@H]1C=C[C@@H](B(O)O)C=C1

- 1: H11-N1-C2-C3 177°; C4-C5-B6-O7 61°; C5-B6-O7-H17 0°; C5-B6-O8-H18 -180°; hydrogen bond O7-H···N1 1.86 Å, 0.000
- 2: H11-N1-C2-C3 -74°; C4-C5-B6-O7 23°; C5-B6-O7-H17 -4°; C5-B6-O8-H18 -177°, 0.188
- 3: H11-N1-C2-C3 57°; C4-C5-B6-O7 76°; C5-B6-O7-H17 -178°; C5-B6-O8-H18 177°, 0.390

## N[C@H]1C=C[C@H](C(F)F)C=C1

- 1: H11-N1-C2-C3 -70°; C4-C5-C6-F7 176°, 0.000
- 2: H11-N1-C2-C3 -55°; C4-C5-C6-F7 -58°, 0.053
- 3: H11-N1-C2-C3 177°; C4-C5-C6-F7 59°, 0.098
- 4: H11-N1-C2-C3 174°; C4-C5-C6-F7 -58°, 0.148

## N[C@H]1C=C[C@@H](C2CC2)C=C1

- 1: H11-N1-C2-C3 62°; C4-C5-C6-C7 -83°, 0.000
- 2: H11-N1-C2-C3 -56°; C4-C5-C6-C7 154°, 0.053
- 3: H11-N1-C2-C3 60°; C4-C5-C6-C7 -152°, 0.096
- 4: H11-N1-C2-C3 62°; C4-C5-C6-C7 46°, 0.143

## N[C@H]1C=C[C@@H](Oc2ccccc2)C=C1

- 1: H15-N1-C2-C3 -57°; C4-C5-O6-C7 -160°; C5-O6-C7-C8 -180°, 0.000
- 2: H15-N1-C2-C3 -67°; C4-C5-O6-C7 65°; C5-O6-C7-C8 93°, 0.033
- 3: H15-N1-C2-C3 -56°; C4-C5-O6-C7 65°; C5-O6-C7-C8 179°, 0.057

## N[C@H]1C=C[C@@H](S)C=C1

- 1: H9-N1-C2-C3 174°; C4-C5-S6-H15 63°, 0.000
- 2: H9-N1-C2-C3 174°; C4-C5-S6-H15 -67°, 0.057
- 3: H9-N1-C2-C3 177°; C4-C5-S6-H15 63°, 0.083
- 4: H9-N1-C2-C3 176°; C4-C5-S6-H15 -75°, 0.173